# Conformers, computed (isolated molecules, atoms numbered as in the SMILES, hydrogens last, machine-learned potential, ±0.4 kJ/mol)

## CS(=O)(=O)[C@@H]1CC[C@H](/C=N/OC(=O)C2C[C@H]3CCCC[C@@H]3C2)C1

conformer: shape | relative energy (kJ/mol)
1: C1-S2-C5-C6 -70°; C7-C8-C9-N10 122°; C9-N10-O11-C12 -178°; N10-O11-C12-O13 2°; O11-C12-C14-C15 79°; C15 on C16 equatorial; C22 on C21 equatorial | 0.0
2: C1-S2-C5-C6 -70°; C7-C8-C9-N10 122°; C9-N10-O11-C12 -179°; N10-O11-C12-O13 2°; O11-C12-C14-C15 -165°; C15 on C16 equatorial; C22 on C21 equatorial | 0.0
3: C1-S2-C5-C6 -180°; C7-C8-C9-N10 121°; C9-N10-O11-C12 178°; N10-O11-C12-O13 179°; O11-C12-C14-C15 75°; C15 on C16 equatorial; C22 on C21 equatorial | 1.7
4: C1-S2-C5-C6 -61°; C7-C8-C9-N10 116°; C9-N10-O11-C12 164°; N10-O11-C12-O13 -7°; O11-C12-C14-C15 -97°; C15 on C16 equatorial; C22 on C21 equatorial | 3.5
5: C1-S2-C5-C6 -180°; C7-C8-C9-N10 127°; C9-N10-O11-C12 -167°; N10-O11-C12-O13 6°; O11-C12-C14-C15 55°; C15 on C16 equatorial; C22 on C21 equatorial | 3.5

## CS(=O)(=O)[C@@H]1CC[C@H](/C=N/OC(=O)[C@@H]2C[C@H]3CCCC[C@H]3C2)C1

1: C1-S2-C5-C6 -180°; C7-C8-C9-N10 127°; C9-N10-O11-C12 -167°; N10-O11-C12-O13 4°; O11-C12-C14-C15 -71°; C15 on C16 equatorial; C22 on C21 axial | 0.0
2: C1-S2-C5-C6 -174°; C7-C8-C9-N10 117°; C9-N10-O11-C12 172°; N10-O11-C12-O13 -5°; O11-C12-C14-C15 -95°; C15 on C16 axial; C22 on C21 equatorial | 3.6
3: C1-S2-C5-C6 -170°; C7-C8-C9-N10 119°; C9-N10-O11-C12 169°; N10-O11-C12-O13 -5°; O11-C12-C14-C15 61°; C15 on C16 equatorial; C22 on C21 axial | 5.4
4: C1-S2-C5-C6 59°; C7-C8-C9-N10 -108°; C9-N10-O11-C12 -174°; N10-O11-C12-O13 5°; O11-C12-C14-C15 -167°; C15 on C16 axial; C22 on C21 equatorial | 7.1
5: C1-S2-C5-C6 56°; C7-C8-C9-N10 125°; C9-N10-O11-C12 -174°; N10-O11-C12-O13 -177°; O11-C12-C14-C15 -170°; C15 on C16 axial; C22 on C21 equatorial | 9.2

## CS(=O)(=O)[C@H]1CC[C@](C=O)(NCNS(=O)(=O)[C@@H]2CCCN2)CC1

1: C1-S2-C5-C6 59°; C7-C8-C9-O10 14°; C7-C8-N11-C12 44°; C8-N11-C12-N13 72°; N11-C12-N13-S14 -139°; S2 on C5 equatorial; C9 on C8 axial; N11 on C8 equatorial | 0.0
2: C1-S2-C5-C6 173°; C7-C8-C9-O10 -107°; C7-C8-N11-C12 -47°; C8-N11-C12-N13 75°; N11-C12-N13-S14 -135°; S2 on C5 equatorial; C9 on C8 axial; N11 on C8 equatorial | 0.7
3: C1-S2-C5-C6 -63°; C7-C8-C9-O10 -8°; C7-C8-N11-C12 -75°; C8-N11-C12-N13 169°; N11-C12-N13-S14 -157°; S2 on C5 equatorial; C9 on C8 axial; N11 on C8 equatorial | 6.4
4: C1-S2-C5-C6 62°; C7-C8-C9-O10 -20°; C7-C8-N11-C12 63°; C8-N11-C12-N13 -176°; N11-C12-N13-S14 -75°; S2 on C5 equatorial; C9 on C8 axial; N11 on C8 equatorial | 7.6
5: C1-S2-C5-C6 64°; C7-C8-C9-O10 -142°; C7-C8-N11-C12 66°; C8-N11-C12-N13 -158°; N11-C12-N13-S14 82°; S2 on C5 equatorial; C9 on C8 axial; N11 on C8 equatorial | 16.1

## CS(=O)(=O)[C@@H]1CC[C@@H](COc2cccc(C=O)c2)N1

1: C1-S2-C5-C6 -80°; C7-C8-C9-O10 -180°; C8-C9-O10-C11 -179°; C9-O10-C11-C12 180°; C14-C15-C16-O17 -180° | 0.0
2: C1-S2-C5-C6 -174°; C7-C8-C9-O10 50°; C8-C9-O10-C11 102°; C9-O10-C11-C12 161°; C14-C15-C16-O17 174° | 3.2
3: C1-S2-C5-C6 -173°; C7-C8-C9-O10 50°; C8-C9-O10-C11 102°; C9-O10-C11-C12 159°; C14-C15-C16-O17 173° | 3.2
4: C1-S2-C5-C6 168°; C7-C8-C9-O10 171°; C8-C9-O10-C11 -180°; C9-O10-C11-C12 1°; C14-C15-C16-O17 0° | 4.5
5: C1-S2-C5-C6 -78°; C7-C8-C9-O10 -179°; C8-C9-O10-C11 -180°; C9-O10-C11-C12 2°; C14-C15-C16-O17 0° | 4.6

## CS(=O)(=O)[C@@H]1CC[C@H](COc2cccc(C=O)c2)N1

1: C1-S2-C5-C6 62°; C7-C8-C9-O10 -178°; C8-C9-O10-C11 177°; C9-O10-C11-C12 -177°; C14-C15-C16-O17 -179° | 0.0
2: C1-S2-C5-C6 63°; C7-C8-C9-O10 -176°; C8-C9-O10-C11 98°; C9-O10-C11-C12 171°; C14-C15-C16-O17 179° | 3.2
3: C1-S2-C5-C6 61°; C7-C8-C9-O10 -178°; C8-C9-O10-C11 178°; C9-O10-C11-C12 3°; C14-C15-C16-O17 0° | 4.8
4: C1-S2-C5-C6 62°; C7-C8-C9-O10 -178°; C8-C9-O10-C11 177°; C9-O10-C11-C12 -176°; C14-C15-C16-O17 0° | 4.9
5: C1-S2-C5-C6 -90°; C7-C8-C9-O10 -59°; C8-C9-O10-C11 -177°; C9-O10-C11-C12 -3°; C14-C15-C16-O17 -1° | 8.3

## CS(=O)(=O)[C@@H]1CC[C@@H](Cc2ncn[nH]2)[C@@H](Nc2ccccc2S)O1

1: C1-S2-C5-C6 174°; C7-C8-C9-C10 -65°; C8-C9-C10-N11 -52°; C8-C15-N16-C17 175°; C15-N16-C17-C18 21°; S2 on C5 equatorial; C9 on C8 equatorial; N16 on C15 axial | 0.0
2: C1-S2-C5-C6 176°; C7-C8-C9-C10 -65°; C8-C9-C10-N11 -43°; C8-C15-N16-C17 -157°; C15-N16-C17-C18 -21°; S2 on C5 equatorial; C9 on C8 equatorial; N16 on C15 axial | 0.2
3: C1-S2-C5-C6 -180°; C7-C8-C9-C10 -66°; C8-C9-C10-N11 154°; C8-C15-N16-C17 -155°; C15-N16-C17-C18 -24° | 13.9
4: C1-S2-C5-C6 -178°; C7-C8-C9-C10 -168°; C8-C9-C10-N11 48°; C8-C15-N16-C17 77°; C15-N16-C17-C18 -2° | 15.0
5: C1-S2-C5-C6 177°; C7-C8-C9-C10 61°; C8-C9-C10-N11 73°; C8-C15-N16-C17 -76°; C15-N16-C17-C18 -11°; hydrogen bond N16-H···N11 2.10 Å | 18.0